Vibrations, calculated (isolated molecules, harmonic)

**C=CO[C@@H](/C=C/C=O)c1ccc(C)cc1, C13H14O2**

Vibrational wavenumbers, cm⁻¹: 25, 37, 44, 51, 76, 128, 135, 151, 158, 226, 241, 252, 312, 342, 361, 411, 419, 478, 541, 574, 609, 650, 666, 706, 741, 757, 817, 835, 841, 856, 882, 964, 968, 988, 989, 1006, 1009, 1021, 1026, 1041, 1066, 1078, 1130, 1144, 1200, 1221, 1236, 1244, 1246, 1310, 1321, 1336, 1338, 1363, 1380, 1418, 1419, 1444, 1446, 1497, 1502, 1556, 1626, 1666, 1680, 1693, 1753, 2926, 2990, 3040, 3108, 3130, 3147, 3162, 3174, 3180, 3183, 3191, 3197, 3208, 3275
Zero-point energy: 6.420 eV
Entropy at 298.15 K (vibrations below 60 cm^-1 counted as 60): 520.5 J/(mol K)
Rotational constants (GHz): 0.621, 0.453, 0.295

**C/N=C(/CF)[N+](=O)[O-], C3H5FN2O2**

Vibrational wavenumbers, cm⁻¹: 53, 78, 119, 150, 241, 270, 306, 418, 498, 552, 617, 798, 858, 970, 1061, 1099, 1125, 1148, 1225, 1273, 1385, 1407, 1446, 1484, 1498, 1520, 1608, 1779, 3048, 3089, 3128, 3150, 3161
Zero-point energy: 2.515 eV
Entropy at 298.15 K (vibrations below 60 cm^-1 counted as 60): 380.4 J/(mol K)
Rotational constants (GHz): 2.765, 1.834, 1.332

**C/N=C(\CF)[N+](=O)[O-], C3H5FN2O2**

Vibrational wavenumbers, cm⁻¹: 22, 84, 115, 203, 242, 249, 338, 401, 432, 542, 707, 788, 844, 981, 1053, 1074, 1116, 1164, 1183, 1274, 1377, 1414, 1444, 1486, 1500, 1522, 1620, 1781, 3055, 3083, 3134, 3151, 3152
Zero-point energy: 2.513 eV
Entropy at 298.15 K (vibrations below 60 cm^-1 counted as 60): 378.9 J/(mol K)
Rotational constants (GHz): 3.209, 1.602, 1.142

**c1ccc2onnc2c1, C6H4N2O**

Vibrational wavenumbers, cm⁻¹: 217, 261, 394, 429, 530, 576, 591, 632, 653, 764, 776, 790, 868, 906, 963, 986, 1000, 1022, 1136, 1162, 1248, 1286, 1321, 1370, 1470, 1495, 1515, 1649, 1656, 3194, 3209, 3225, 3228
Zero-point energy: 2.512 eV
Entropy at 298.15 K (vibrations below 60 cm^-1 counted as 60): 325.4 J/(mol K)
Rotational constants (GHz): 4.028, 1.705, 1.198

**O=C(CF)Nc1cccc([N+](=O)[O-])c1, C8H7FN2O3**

Vibrational wavenumbers, cm⁻¹: 30, 42, 75, 105, 109, 169, 205, 240, 258, 338, 415, 434, 481, 508, 535, 551, 578, 642, 662, 689, 729, 752, 822, 844, 904, 914, 948, 1005, 1012, 1019, 1039, 1081, 1107, 1121, 1187, 1264, 1265, 1270, 1332, 1353, 1387, 1393, 1462, 1492, 1526, 1587, 1596, 1646, 1672, 1768, 3090, 3152, 3205, 3215, 3244, 3254, 3614
Zero-point energy: 4.112 eV
Entropy at 298.15 K (vibrations below 60 cm^-1 counted as 60): 462.6 J/(mol K)
Rotational constants (GHz): 1.454, 0.340, 0.276